Arch cut from magnesium oxide, Mg26O26, heated, 1.5 ps at each temperature, calculated

| temperature (K) | bonds left from before heating | pieces | outcome |
| --- | --- | --- | --- |
| 300 | 98% | 1 | bends but holds |
| 700 | 95% | 1 | holds its shape |
| 1100 | 98% | 1 | holds its shape |
| 1600 | 91% | 1 | bends but holds |
| 2200 | 88% | 1 | bends but holds |

Relaxed (Å):
Mg -8.63 0.10 0.60
O -8.37 -0.07 2.48
Mg -7.89 0.03 4.32
O -7.65 0.01 6.22
O -8.78 2.01 0.54
Mg -8.33 2.06 2.44
O -7.97 2.12 4.31
Mg -7.61 1.93 6.15
O -6.77 0.02 0.12
Mg -6.38 0.07 2.02
O -5.79 -0.07 3.90
Mg -5.75 0.05 6.05
Mg -6.88 1.94 0.20
O -6.34 2.10 2.02
Mg -5.81 2.18 3.92
O -5.74 2.14 6.10
Mg -3.83 0.11 4.09
O -3.84 -0.02 6.11
O -3.84 2.12 4.03
Mg -3.84 2.07 6.05
O -1.92 0.00 3.99
Mg -1.92 0.06 6.06
Mg -1.92 2.07 4.08
O -1.92 2.12 6.15
Mg 0.00 0.07 4.06
O 0.00 -0.02 6.13
O 0.00 2.14 4.01
Mg 0.00 2.05 6.08
O 1.92 -0.00 3.99
Mg 1.92 0.05 6.06
Mg 1.92 2.07 4.07
O 1.92 2.11 6.15
Mg 3.83 0.10 4.08
O 3.85 -0.03 6.10
O 3.85 2.11 4.03
Mg 3.85 2.07 6.04
O 6.77 0.00 0.11
Mg 6.38 0.05 2.01
O 5.79 -0.08 3.90
Mg 5.75 0.04 6.04
Mg 6.88 1.92 0.19
O 6.34 2.09 2.01
Mg 5.82 2.17 3.91
O 5.75 2.13 6.09
Mg 8.63 0.08 0.59
O 8.37 -0.09 2.47
Mg 7.89 0.02 4.31
O 7.66 -0.00 6.21
O 8.78 1.99 0.53
Mg 8.33 2.04 2.42
O 7.97 2.10 4.30
Mg 7.62 1.91 6.14

* * *

Dumbbell cut from silver, Ag38

Root-mean-square spreads of the atoms along three axes (Å): as cut 5.8 × 1.8 × 1.6, relaxed 3.5 × 2.0 × 1.9

Energy released: 7.6 eV, error not measured

As cut (Å):
Ag -8.13 -2.02 2.04
Ag -8.10 -0.00 0.02
Ag -6.04 -2.03 -0.02
Ag -6.09 -2.05 4.05
Ag -6.08 -0.02 -2.03
Ag -6.09 -0.02 2.03
Ag -6.07 2.00 -0.02
Ag -4.11 -4.04 -0.01
Ag -4.06 -2.01 -1.98
Ag -4.06 -2.01 2.03
Ag -4.04 -0.02 -0.05
Ag -4.04 -0.01 4.06
Ag -4.05 2.05 2.08
Ag -2.00 -2.05 -0.00
Ag -2.00 -0.02 2.02
Ag -2.03 2.05 -0.00
Ag 0.00 -2.04 2.05
Ag 0.00 0.03 0.01
Ag 2.02 -2.02 0.02
Ag 2.04 0.01 2.05
Ag 4.06 -2.04 2.02
Ag 4.06 0.01 -0.03
Ag 4.08 2.00 2.06
Ag 6.10 -4.04 2.07
Ag 6.10 -2.06 -0.00
Ag 6.10 -2.03 4.08
Ag 6.10 0.01 -2.01
Ag 6.08 -0.01 2.06
Ag 6.11 2.03 -0.00
Ag 6.08 2.02 4.07
Ag 8.14 -4.06 0.05
Ag 8.12 -2.00 -2.01
Ag 8.10 -1.99 2.03
Ag 8.10 -0.02 0.01
Ag 8.12 -0.02 4.02
Ag 8.11 2.01 2.03
Ag 10.15 -2.02 -0.01
Ag 10.15 -0.01 2.05

Relaxed (Å):
Ag (-4.24, -3.06, 2.59); Ag (-5.10, -0.91, 1.03); Ag (-2.61, -1.91, 0.62); Ag (-3.11, -2.32, 5.09); Ag (-3.76, -0.78, -1.53); Ag (-3.17, -0.48, 3.08); Ag (-2.96, 0.84, 0.71); Ag (-2.36, -4.54, 0.82); Ag (-1.52, -2.93, -1.66); Ag (-1.53, -3.01, 2.99); Ag (-1.09, -0.23, -1.10); Ag (-0.84, -0.74, 4.49); Ag (-1.20, 1.75, 3.00); Ag (0.03, -3.02, 0.64); Ag (-0.38, -0.35, 1.60); Ag (-0.85, 2.42, 0.28); Ag (1.05, -2.26, 3.13); Ag (1.28, 0.98, -0.50); Ag (1.14, -1.85, -1.67); Ag (1.39, 0.60, 3.65); Ag (2.22, -1.30, 0.73); Ag (3.27, -0.12, -1.87); Ag (1.45, 2.58, 1.76); Ag (3.00, -3.66, 1.68); Ag (4.11, -2.54, -0.84); Ag (3.44, -1.24, 3.78); Ag (5.12, 1.71, -2.71); Ag (3.53, 0.74, 1.72); Ag (3.62, 2.41, -0.45); Ag (3.57, 2.50, 3.68); Ag (5.57, -4.20, 0.85); Ag (5.74, -1.04, -2.64); Ag (5.07, -1.65, 1.67); Ag (5.54, 0.39, -0.34); Ag (5.55, 0.48, 3.62); Ag (5.70, 2.38, 1.60); Ag (6.91, -2.06, -0.33); Ag (7.36, -0.06, 1.64)

* * *

Elephant cut from silicon, H66Si86, heated, 1.5 ps at each temperature

| temperature (K) | bonds left from before heating | pieces | outcome |
| --- | --- | --- | --- |
| 300 | 100% | 1 | holds its shape |
| 700 | 100% | 1 | holds its shape |
| 1100 | 100% | 1 | holds its shape |
| 1600 | 100% | 1 | holds its shape |
| 2200 | 100% | 1 | holds its shape |

* * *

Ladder cut from silicon carbide, C9H32Si9, heated, 1.5 ps at each temperature

| temperature (K) | bonds left from before heating | pieces | outcome |
| --- | --- | --- | --- |
| 300 | 100% | 1 | holds its shape |
| 700 | 100% | 1 | holds its shape |
| 1100 | 100% | 1 | bends but holds |
| 1600 | 100% | 1 | holds its shape |
| 2200 | 100% | 1 | holds its shape |

* * *

Ring cut from germanium, Ge46H82, heated, 1.5 ps at each temperature

| temperature (K) | bonds left from before heating | pieces | outcome |
| --- | --- | --- | --- |
| 300 | 100% | 1 | holds its shape |
| 700 | 100% | 1 | bends but holds |
| 1100 | 100% | 1 | bends but holds |
| 1600 | 98% | 2 | loses a piece |
| 2200 | 97% | 2 | loses a piece |

Pieces at the end of 1600 K: Ge46H80 and H2 (hydrogen)

* * *

Skateboard cut from silver chloride, Ag28Cl28

Root-mean-square spreads of the atoms along three axes (Å): as cut 5.4 × 4.2 × 2.0, relaxed 3.6 × 3.1 × 2.2

Energy released: 14.9 eV, ±2%